**Calculated conformers (gas phase, atoms numbered as in the SMILES, hydrogens last, machine-learned potential, ±0.1 kcal/mol)**

COc1ccc(/C=N\CC2CCC2)cc1

conformer,shape,relative energy (kcal/mol)
1,C1-O2-C3-C4 1°; C5-C6-C7-N8 36°; C7-N8-C9-C10 149°; N8-C9-C10-C11 -52°,0.00
2,C1-O2-C3-C4 180°; C5-C6-C7-N8 36°; C7-N8-C9-C10 148°; N8-C9-C10-C11 -52°,0.00
3,C1-O2-C3-C4 -179°; C5-C6-C7-N8 -37°; C7-N8-C9-C10 -144°; N8-C9-C10-C11 174°,0.06
4,C1-O2-C3-C4 1°; C5-C6-C7-N8 -38°; C7-N8-C9-C10 -144°; N8-C9-C10-C11 174°,0.07
5,C1-O2-C3-C4 -178°; C5-C6-C7-N8 45°; C7-N8-C9-C10 132°; N8-C9-C10-C11 -69°,0.20

CC(C)[C@@H](CO)n1nnnc1OCc1nncs1

conformer,shape,relative energy (kcal/mol)
1,C1-C2-C4-C5 179°; C2-C4-C5-O6 49°; C4-C5-O6-H29 59°; C2-C4-N7-N8 -77°; N10-C11-O12-C13 6°; hydrogen bond O6-H···N8 2.18 Å,0.00
2,C1-C2-C4-C5 177°; C2-C4-C5-O6 48°; C4-C5-O6-H29 61°; C2-C4-N7-N8 -80°; N10-C11-O12-C13 0°; hydrogen bond O6-H···N8 2.17 Å,1.84
3,C1-C2-C4-C5 66°; C2-C4-C5-O6 -177°; C4-C5-O6-H29 -78°; C2-C4-N7-N8 -108°; N10-C11-O12-C13 -2°; hydrogen bond O6-H···N8 2.29 Å,3.64
4,C1-C2-C4-C5 177°; C2-C4-C5-O6 42°; C4-C5-O6-H29 57°; C2-C4-N7-N8 110°; N10-C11-O12-C13 -3°,4.20
5,C1-C2-C4-C5 -56°; C2-C4-C5-O6 -166°; C4-C5-O6-H29 -153°; C2-C4-N7-N8 -80°; N10-C11-O12-C13 -2°,4.32

O=C(N[C@@H]1CCNCCS1)c1cc[nH]n1

conformer,shape,relative energy (kcal/mol)
1,O1-C2-N3-C4 7°; C2-N3-C4-C5 -128°; O1-C2-C11-C12 -1°; hydrogen bond N3-H···N7 2.25 Å,0.00
2,O1-C2-N3-C4 3°; C2-N3-C4-C5 -80°; O1-C2-C11-C12 1°,0.57
3,O1-C2-N3-C4 1°; C2-N3-C4-C5 -83°; O1-C2-C11-C12 0°,1.31
4,O1-C2-N3-C4 -8°; C2-N3-C4-C5 67°; O1-C2-C11-C12 -3°,1.40
5,O1-C2-N3-C4 -8°; C2-N3-C4-C5 65°; O1-C2-C11-C12 -3°,2.06

CCc1cccc(NC(C)=O)n1

conformer,shape,relative energy (kcal/mol)
1,C1-C2-C3-C4 108°; C6-C7-N8-C9 0°; C7-N8-C9-C10 177°,0.00
2,C1-C2-C3-C4 -109°; C6-C7-N8-C9 2°; C7-N8-C9-C10 177°,0.00
3,C1-C2-C3-C4 111°; C6-C7-N8-C9 176°; C7-N8-C9-C10 1°,3.54
4,C1-C2-C3-C4 107°; C6-C7-N8-C9 2°; C7-N8-C9-C10 -1°,4.60

COC(=O)/C=C/C=C\CCO

conformer,shape,relative energy (kcal/mol)
1,C1-O2-C3-O4 0°; O2-C3-C5-C6 180°; C5-C6-C7-C8 178°; C7-C8-C9-C10 104°; C8-C9-C10-O11 -65°,0.00
2,C1-O2-C3-O4 0°; O2-C3-C5-C6 -179°; C5-C6-C7-C8 180°; C7-C8-C9-C10 -117°; C8-C9-C10-O11 -62°,0.82
3,C1-O2-C3-O4 0°; O2-C3-C5-C6 178°; C5-C6-C7-C8 179°; C7-C8-C9-C10 107°; C8-C9-C10-O11 173°,1.03
4,C1-O2-C3-O4 0°; O2-C3-C5-C6 178°; C5-C6-C7-C8 180°; C7-C8-C9-C10 106°; C8-C9-C10-O11 174°,1.13
5,C1-O2-C3-O4 0°; O2-C3-C5-C6 180°; C5-C6-C7-C8 179°; C7-C8-C9-C10 -126°; C8-C9-C10-O11 -60°,1.17

COC(=O)/C=C\C=C/CCO

conformer,shape,relative energy (kcal/mol)
1,C1-O2-C3-O4 0°; O2-C3-C5-C6 178°; C5-C6-C7-C8 180°; C7-C8-C9-C10 -97°; C8-C9-C10-O11 65°,0.00
2,C1-O2-C3-O4 0°; O2-C3-C5-C6 -177°; C5-C6-C7-C8 -176°; C7-C8-C9-C10 89°; C8-C9-C10-O11 60°,1.64
3,C1-O2-C3-O4 0°; O2-C3-C5-C6 179°; C5-C6-C7-C8 179°; C7-C8-C9-C10 -120°; C8-C9-C10-O11 -63°,1.74
4,C1-O2-C3-O4 0°; O2-C3-C5-C6 179°; C5-C6-C7-C8 180°; C7-C8-C9-C10 -105°; C8-C9-C10-O11 -178°,1.78
5,C1-O2-C3-O4 0°; O2-C3-C5-C6 -179°; C5-C6-C7-C8 180°; C7-C8-C9-C10 110°; C8-C9-C10-O11 173°,1.86